Geometry and vibrations (computed, isolated molecules, Å, at the energy minimum)

C=C[C@H](O)C(=O)OCN, C5H9NO3

18
C5H9NO3
C -2.9067 0.7899 -0.9300
C -1.5949 0.6822 -1.1153
C -0.8365 -0.6034 -0.9042
O -1.6724 -1.6832 -0.5998
C 0.1720 -0.4196 0.2178
O 0.1122 -1.0513 1.2482
O 1.0930 0.4937 -0.0600
C 2.0625 0.7347 1.0194
N 3.0081 -0.2933 1.2159
H -3.4121 1.7298 -1.0937
H -3.4907 -0.0642 -0.6215
H -0.9999 1.5286 -1.4341
H -0.2668 -0.8267 -1.8122
H -1.4539 -1.9447 0.3035
H 2.5493 1.6498 0.7030
H 1.4912 0.8940 1.9279
H 3.5695 -0.4705 0.3978
H 2.5763 -1.1458 1.5371

Frequencies (harmonic, cm-1): 50, 68, 116, 125, 192, 256, 304, 357, 396, 404, 440, 520, 597, 634, 664, 777, 815, 884, 918, 949, 959, 994, 1022, 1030, 1175, 1186, 1239, 1288, 1304, 1316, 1355, 1401, 1418, 1439, 1455, 1507, 1673, 1692, 1771, 3022, 3114, 3161, 3181, 3181, 3259, 3550, 3646, 3742
Zero-point energy: 386 kJ/mol
Entropy at 298.15 K (vibrations below 60 cm^-1 counted as 60): 406.2 J/(mol K)
Rotational constants (GHz): 3.575, 0.927, 0.809

C=C[C@H](O)C(=O)OCOC(C)=O, C7H10O5

22
C7H10O5
C 3.5222 -0.8487 1.4617
C 2.2128 -0.8073 1.2361
C 1.5300 -1.6527 0.1922
O 2.4070 -2.5393 -0.4404
C 0.8771 -0.7664 -0.8528
O 1.1532 -0.8145 -2.0261
O -0.0272 0.0600 -0.3278
C -0.7037 0.8800 -1.2841
O -1.6072 1.6629 -0.5631
C -2.7738 1.0369 -0.2220
C -3.6389 1.9530 0.5823
O -3.0290 -0.0880 -0.5453
H 4.1594 -1.5083 0.8922
H 3.9689 -0.2299 2.2254
H 1.5638 -0.1575 1.8088
H 0.7191 -2.2117 0.6728
H 2.3895 -2.3190 -1.3798
H 0.0026 1.5545 -1.7549
H -1.2072 0.2463 -2.0077
H -4.5635 1.4471 0.8332
H -3.1109 2.2461 1.4871
H -3.8442 2.8565 0.0122

Frequencies (harmonic, cm-1): 20, 38, 56, 72, 86, 94, 144, 167, 253, 304, 321, 325, 346, 387, 450, 504, 596, 612, 627, 649, 679, 828, 853, 935, 959, 991, 1016, 1022, 1024, 1035, 1074, 1136, 1165, 1187, 1235, 1261, 1309, 1312, 1320, 1361, 1410, 1428, 1446, 1460, 1480, 1487, 1514, 1693, 1787, 1831, 3012, 3068, 3108, 3144, 3162, 3181, 3183, 3186, 3261, 3750
Zero-point energy: 451 kJ/mol
Entropy at 298.15 K (vibrations below 60 cm^-1 counted as 60): 483.3 J/(mol K)
Rotational constants (GHz): 1.975, 0.423, 0.392

C=C[C@H](O)C(=O)OC[N+](=O)[O-], C5H7NO5

18
C5H7NO5
C -2.5931 -0.1906 1.3670
C -1.7853 0.2345 0.4017
C -1.2037 -0.6882 -0.6437
O -1.5950 -2.0224 -0.4974
C 0.3046 -0.5955 -0.5811
O 1.0230 -1.4579 -0.1617
O 0.7522 0.5989 -1.0499
C 2.1172 0.8097 -0.9047
N 2.4478 1.2418 0.5054
O 1.5548 1.2902 1.3252
O 3.6229 1.5093 0.6830
H -2.9914 0.5005 2.0943
H -2.8734 -1.2309 1.4373
H -1.5019 1.2760 0.3214
H -1.5132 -0.3435 -1.6337
H -0.8816 -2.4797 -0.0382
H 2.7072 -0.0839 -1.0790
H 2.4088 1.6316 -1.5461

Frequencies (harmonic, cm-1): 40, 48, 51, 95, 103, 183, 275, 299, 313, 339, 358, 381, 548, 570, 588, 637, 665, 731, 786, 914, 922, 960, 965, 1014, 1032, 1110, 1125, 1175, 1211, 1296, 1306, 1317, 1334, 1385, 1410, 1436, 1446, 1477, 1643, 1693, 1825, 3048, 3126, 3163, 3184, 3208, 3261, 3777
Zero-point energy: 346 kJ/mol
Entropy at 298.15 K (vibrations below 60 cm^-1 counted as 60): 441.8 J/(mol K)
Rotational constants (GHz): 2.224, 0.664, 0.584

C=CCOC(=O)[C@H](O)Br, C5H7BrO3

16
C5H7BrO3
C 2.2542 1.0125 0.9172
C 1.1206 0.6247 1.4965
C 0.5411 -0.7354 1.3012
O -0.7387 -0.6363 0.6234
C -0.6747 -0.5174 -0.6950
O 0.3116 -0.6297 -1.3786
C -2.0247 -0.2186 -1.3127
O -2.0480 -0.5542 -2.6297
Br -2.2724 1.7337 -1.0229
H 2.6561 2.0020 1.0768
H 2.8011 0.3473 0.2630
H 0.5620 1.3024 2.1298
H 1.2044 -1.3696 0.7186
H 0.2980 -1.2144 2.2450
H -2.8523 -0.6709 -0.7813
H -1.1382 -0.4763 -2.9513

Frequencies (harmonic, cm-1): 40, 52, 74, 115, 171, 223, 286, 333, 363, 415, 466, 512, 587, 683, 727, 786, 911, 934, 966, 998, 1004, 1015, 1128, 1192, 1218, 1266, 1307, 1321, 1339, 1398, 1462, 1477, 1502, 1698, 1791, 3092, 3150, 3153, 3173, 3178, 3247, 3717
Zero-point energy: 314 kJ/mol
Entropy at 298.15 K (vibrations below 60 cm^-1 counted as 60): 422.9 J/(mol K)
Rotational constants (GHz): 1.721, 0.703, 0.585

C=CCOC(=O)[C@H](O)C#N, C6H7NO3

17
C6H7NO3
C -1.7442 -1.9378 2.0038
C -0.9957 -1.6332 0.9462
C 0.3212 -0.9467 1.0717
O 0.2817 0.3747 0.4645
C 0.4108 0.4061 -0.8488
O 0.5287 -0.5407 -1.5834
C 0.3961 1.8370 -1.3899
O 0.3380 1.8235 -2.7806
C 1.5944 2.5474 -0.8945
N 2.5309 3.0988 -0.5017
H -1.4277 -1.6831 3.0067
H -2.6860 -2.4551 1.8963
H -1.3159 -1.8923 -0.0547
H 1.1175 -1.5107 0.5908
H 0.5712 -0.7558 2.1104
H -0.4804 2.3458 -0.9859
H 0.5593 0.9220 -3.0509

Frequencies (harmonic, cm-1): 37, 58, 80, 94, 143, 219, 246, 303, 357, 374, 399, 448, 483, 590, 652, 682, 798, 896, 936, 964, 975, 983, 1015, 1028, 1143, 1196, 1241, 1300, 1313, 1332, 1350, 1399, 1449, 1467, 1498, 1697, 1800, 2293, 3074, 3088, 3149, 3156, 3184, 3245, 3730
Zero-point energy: 334 kJ/mol
Entropy at 298.15 K (vibrations below 60 cm^-1 counted as 60): 427.1 J/(mol K)
Rotational constants (GHz): 2.787, 0.705, 0.615

C=CCOC(=O)[C@H](O)C1CC1, C8H12O3

23
C8H12O3
C 0.5950 1.9654 -3.8500
C 0.0367 1.0646 -3.0445
C -0.5410 1.4250 -1.7176
O 0.1855 0.7862 -0.6399
C -0.1361 -0.4834 -0.4044
O -0.9632 -1.1116 -1.0224
C 0.6485 -1.0729 0.7511
O 0.3238 -2.4337 0.8706
C 0.3476 -0.3084 2.0236
C 0.3922 -1.0297 3.3352
C -0.9274 -0.5839 2.7644
H 0.6620 3.0066 -3.5631
H 0.9925 1.6898 -4.8156
H -0.0290 0.0238 -3.3340
H -0.4405 2.4887 -1.5235
H -1.5855 1.1284 -1.6451
H 1.7122 -0.9705 0.5166
H -0.3550 -2.6066 0.2062
H 0.6966 0.7141 2.0087
H 0.7878 -0.4978 4.1865
H 0.5983 -2.0877 3.3001
H -1.4310 0.2515 3.2253
H -1.5700 -1.3578 2.3717

Frequencies (harmonic, cm-1): 38, 49, 75, 91, 104, 161, 230, 259, 301, 357, 381, 414, 425, 488, 591, 650, 681, 772, 794, 815, 849, 899, 941, 957, 975, 989, 1004, 1023, 1032, 1054, 1069, 1089, 1141, 1184, 1195, 1206, 1228, 1255, 1297, 1310, 1323, 1358, 1390, 1403, 1456, 1463, 1468, 1496, 1515, 1696, 1778, 3030, 3083, 3146, 3148, 3149, 3156, 3183, 3184, 3239, 3242, 3254, 3742
Zero-point energy: 504 kJ/mol
Entropy at 298.15 K (vibrations below 60 cm^-1 counted as 60): 448.2 J/(mol K)
Rotational constants (GHz): 2.725, 0.536, 0.498